**Bond dissociation enthalpies (computed, gas phase, 298.15 K, ±2 kJ/mol)**

COc1nc(SC)co1

bond: radicals formed; bond dissociation enthalpy (kJ/mol)
C-H: COc1nc(SC)[c]o1 + [H]; 508.0
C-O: C[O] + CSc1co[c]n1; 471.2
C-H: [CH2]Oc1nc(SC)co1 + [H]; 418.7
C-H: [CH2]Sc1coc(OC)n1 + [H]; 399.0
C-S: COc1n[c]co1 + C[S]; 388.0
C-S: COc1nc([S])co1 + [CH3]; 270.6
C-O: [CH3] + CSc1coc([O])n1; 215.7

COc1nc([N+](=O)[O-])co1

C-H: COc1nc([N+](=O)[O-])[c]o1 + [H]; 520.2
C-O: C[O] + O=[N+]([O-])c1co[c]n1; 483.4
C-H: [CH2]Oc1nc([N+](=O)[O-])co1 + [H]; 422.2
C-N: COc1n[c]co1 + O=[N+][O-]; 312.9
C-O: [CH3] + [O]c1nc([N+](=O)[O-])co1; 255.3